## Calculated enthalpies of isomers (isolated molecules, 298.15 K)

### C18H28N2S (±4 kJ/mol)

{"isomer": "c1ccc(CC[C@H]2CC[C@@H](N[C@@H]3CCSC3)CCN2)cc1", "enthalpy_above_the_lowest_of_these_kj_per_mol": 53.7}
{"isomer": "c1ccc(SC2(CNC3CCNCC3)CCCCC2)cc1", "enthalpy_above_the_lowest_of_these_kj_per_mol": 48.0}
{"isomer": "CN(C)[C@H]1CC[C@@H](CCCc2cc3c(cn2)CCCC3)S1", "enthalpy_above_the_lowest_of_these_kj_per_mol": 12.6}
{"isomer": "CCCc1ccc(CS[C@]23CCCC[C@H]2CCNC3)cn1", "enthalpy_above_the_lowest_of_these_kj_per_mol": 0.0}

### C10H14ClF3N2O2S (±1.2 kJ/mol)

{"isomer": "COC[C@]1(C#N)S[C@H](OC)C[C@@](Cl)(C(F)(F)F)[C@@H]1N", "enthalpy_above_the_lowest_of_these_kj_per_mol": 9.8}
{"isomer": "COC[C@]1(C#N)S[C@H](OC)C[C@](Cl)(C(F)(F)F)[C@@H]1N", "enthalpy_above_the_lowest_of_these_kj_per_mol": 3.6}
{"isomer": "COC[C@]1(C#N)S[C@H](OC)C[C@](Cl)(C(F)(F)F)[C@H]1N", "enthalpy_above_the_lowest_of_these_kj_per_mol": 0.0}

### C5H11NO2S (±1.7 kJ/mol)

{"isomer": "CO[C@H]1CN(S)CCO1", "enthalpy_above_the_lowest_of_these_kj_per_mol": 162.2}
{"isomer": "COCSCNC(C)=O", "enthalpy_above_the_lowest_of_these_kj_per_mol": 42.6}
{"isomer": "COC(=O)CSCCN", "enthalpy_above_the_lowest_of_these_kj_per_mol": 33.9}
{"isomer": "CC(=O)OCSCCN", "enthalpy_above_the_lowest_of_these_kj_per_mol": 17.1}
{"isomer": "CC(=O)NCSCCO", "enthalpy_above_the_lowest_of_these_kj_per_mol": 0.0}

### C11H12FNO2 (±1 kJ/mol)

{"isomer": "O=[N+]([O-])[C@H]1CC[C@H](c2ccc(F)cc2)C1", "enthalpy_above_the_lowest_of_these_kj_per_mol": 2.3}
{"isomer": "O=[N+]([O-])[C@H]1CC[C@@H](c2ccc(F)cc2)C1", "enthalpy_above_the_lowest_of_these_kj_per_mol": 0.0}

### C10H17OP (±0.9 kJ/mol)

{"isomer": "CC(=O)C/C=C\\[C@H]1C[C@H]1P(C)C", "enthalpy_above_the_lowest_of_these_kj_per_mol": 5.7}
{"isomer": "CC(=O)C/C=C/[C@H]1C[C@@H]1P(C)C", "enthalpy_above_the_lowest_of_these_kj_per_mol": 4.1}
{"isomer": "CC(=O)C/C=C/[C@H]1C[C@H]1P(C)C", "enthalpy_above_the_lowest_of_these_kj_per_mol": 1.3}
{"isomer": "CC(=O)C/C=C\\[C@H]1C[C@@H]1P(C)C", "enthalpy_above_the_lowest_of_these_kj_per_mol": 0.0}

### C9H19NO2 (±0.9 kJ/mol)

{"isomer": "COCCO[C@H]1CC[C@H](CN)C1", "enthalpy_above_the_lowest_of_these_kj_per_mol": 2.0}
{"isomer": "COCCO[C@H]1CC[C@@H](CN)C1", "enthalpy_above_the_lowest_of_these_kj_per_mol": 0.0}

### C3H6BFO3 (±1.5 kJ/mol)

{"isomer": "OB(O)C/C(O)=C/F", "enthalpy_above_the_lowest_of_these_kj_per_mol": 25.9}
{"isomer": "OB(O)/C=C\\[C@H](O)F", "enthalpy_above_the_lowest_of_these_kj_per_mol": 16.4}
{"isomer": "O=C[C@H](F)CB(O)O", "enthalpy_above_the_lowest_of_these_kj_per_mol": 0.0}

### C8H12O2 (±0.8 kJ/mol)

{"isomer": "CC(=O)[C@H]1C[C@H]1/C=C\\CO", "enthalpy_above_the_lowest_of_these_kj_per_mol": 5.1}
{"isomer": "CC(=O)[C@H]1C[C@@H]1/C=C\\CO", "enthalpy_above_the_lowest_of_these_kj_per_mol": 2.0}
{"isomer": "CC(=O)[C@H]1C[C@@H]1/C=C/CO", "enthalpy_above_the_lowest_of_these_kj_per_mol": 0.1}
{"isomer": "CC(=O)[C@H]1C[C@H]1/C=C/CO", "enthalpy_above_the_lowest_of_these_kj_per_mol": 0.0}